## Conformers of CC(=O)[C@@H]1CCC[C@@H](N(C)C)N1 (computed, gas phase, atoms numbered as in the SMILES, hydrogens last, machine-learned potential, ±0.004 eV)

conformer  shape                                                                      energy above the lowest (eV)
1          C1-C2-C4-C5 -43°; C7-C8-N9-C10 178°; C2 on C4 equatorial; N9 on C8 axial   0.000
2          C1-C2-C4-C5 -48°; C7-C8-N9-C10 -75°; C2 on C4 axial; N9 on C8 equatorial   0.025
3          C1-C2-C4-C5 168°; C7-C8-N9-C10 -171°; C2 on C4 axial; N9 on C8 equatorial  0.033
4          C1-C2-C4-C5 174°; C7-C8-N9-C10 -50°; C2 on C4 equatorial; N9 on C8 axial   0.071
5          C1-C2-C4-C5 91°; C7-C8-N9-C10 179°; C2 on C4 equatorial; N9 on C8 axial    0.072